## Acidities (computed, isolated molecules, 298.15 K, ±0.5 kcal/mol)

### COOCNC(C)=O

ion formed	atom	deprotonation enthalpy (kcal/mol)
COOC[N-]C(C)=O	N	354.1
[CH2-]C(=O)NCOOC	C	369.3

### COOCS(C)(=O)=O

ion formed	atom	deprotonation enthalpy (kcal/mol)
[CH2-]S(=O)(=O)COOC	C	361.7

### C#CCCOP(=O)(O)O

ion formed	atom	deprotonation enthalpy (kcal/mol)
C#CCCOP(=O)([O-])O	O	327.0
[C-]#CCCOP(=O)(O)O	C	356.0

### C#CCOP(=O)(O)O

ion formed	atom	deprotonation enthalpy (kcal/mol)
C#CCOP(=O)([O-])O	O	324.9
[C-]#CCOP(=O)(O)O	C	352.6

### C=CCCOP(=O)(O)O

ion formed	atom	deprotonation enthalpy (kcal/mol)
C=CCCOP(=O)([O-])O	O	327.7

### CC#CCOP(=O)(O)O

ion formed	atom	deprotonation enthalpy (kcal/mol)
CC#CCOP(=O)([O-])O	O	327.4

### CC(=O)COP(=O)(O)O

ion formed	atom	deprotonation enthalpy (kcal/mol)
CC(=O)COP(=O)([O-])O	O	324.1

### CC(C)COP(=O)(O)O

ion formed	atom	deprotonation enthalpy (kcal/mol)
CC(C)COP(=O)([O-])O	O	328.9